Bond strengths, computed (isolated molecules, 298.15 K, some bonds left out, ±1.9 kJ/mol):

NNCc1cnno1

{"bond": "N-N", "radicals_formed": "[NH2] (amino radical) + [NH]Cc1cnno1", "bond_dissociation_enthalpy_kj_per_mol": 272}
{"bond": "C-N", "radicals_formed": "[NH]N + [CH2]c1cnno1", "bond_dissociation_enthalpy_kj_per_mol": 230}
{"bond": "N-H", "radicals_formed": "[NH]NCc1cnno1 + [H] (hydrogen atom)", "bond_dissociation_enthalpy_kj_per_mol": 346}
{"bond": "N-H", "radicals_formed": "N[N]Cc1cnno1 + [H] (hydrogen atom)", "bond_dissociation_enthalpy_kj_per_mol": 337}
{"bond": "C-H", "radicals_formed": "NN[CH]c1cnno1 + [H] (hydrogen atom)", "bond_dissociation_enthalpy_kj_per_mol": 346}
{"bond": "C-H", "radicals_formed": "NNCc1[c]nno1 + [H] (hydrogen atom)", "bond_dissociation_enthalpy_kj_per_mol": 510}

NNCc1nnc[nH]1

{"bond": "N-N", "radicals_formed": "[NH2] (amino radical) + [NH]Cc1nnc[nH]1", "bond_dissociation_enthalpy_kj_per_mol": 271}
{"bond": "C-N", "radicals_formed": "[NH]N + [CH2]c1nnc[nH]1", "bond_dissociation_enthalpy_kj_per_mol": 245}
{"bond": "C-C", "radicals_formed": "[CH2]NN + [c]1nnc[nH]1", "bond_dissociation_enthalpy_kj_per_mol": 443}
{"bond": "N-H", "radicals_formed": "[NH]NCc1nnc[nH]1 + [H] (hydrogen atom)", "bond_dissociation_enthalpy_kj_per_mol": 336}
{"bond": "N-H", "radicals_formed": "N[N]Cc1nnc[nH]1 + [H] (hydrogen atom)", "bond_dissociation_enthalpy_kj_per_mol": 333}
{"bond": "C-H", "radicals_formed": "NN[CH]c1nnc[nH]1 + [H] (hydrogen atom)", "bond_dissociation_enthalpy_kj_per_mol": 354}
{"bond": "C-H", "radicals_formed": "NNCc1nn[c][nH]1 + [H] (hydrogen atom)", "bond_dissociation_enthalpy_kj_per_mol": 495}
{"bond": "N-H", "radicals_formed": "NNCC1=NN=C[N]1 + [H] (hydrogen atom)", "bond_dissociation_enthalpy_kj_per_mol": 429}

NNCn1ncnc1F

{"bond": "N-N", "radicals_formed": "[NH2] (amino radical) + [NH]Cn1ncnc1F", "bond_dissociation_enthalpy_kj_per_mol": 288}
{"bond": "C-N", "radicals_formed": "[NH]N + [CH2]n1ncnc1F", "bond_dissociation_enthalpy_kj_per_mol": 278}
{"bond": "C-N", "radicals_formed": "[CH2]NN + FC1=NC=N[N]1", "bond_dissociation_enthalpy_kj_per_mol": 369}
{"bond": "C-F", "radicals_formed": "NNCn1[c]ncn1 + [F] (fluorine atom)", "bond_dissociation_enthalpy_kj_per_mol": 544}
{"bond": "N-H", "radicals_formed": "[NH]NCn1ncnc1F + [H] (hydrogen atom)", "bond_dissociation_enthalpy_kj_per_mol": 353}
{"bond": "N-H", "radicals_formed": "N[N]Cn1ncnc1F + [H] (hydrogen atom)", "bond_dissociation_enthalpy_kj_per_mol": 340}
{"bond": "C-H", "radicals_formed": "NN[CH]n1ncnc1F + [H] (hydrogen atom)", "bond_dissociation_enthalpy_kj_per_mol": 401}
{"bond": "C-H", "radicals_formed": "NNCn1n[c]nc1F + [H] (hydrogen atom)", "bond_dissociation_enthalpy_kj_per_mol": 496}

NNc1c2c(nc3cnc(C#Cn4cnnn4)cc13)NCC2

{"bond": "N-N", "radicals_formed": "[NH2] (amino radical) + [NH]c1c2c(nc3cnc(C#Cn4cnnn4)cc13)NCC2", "bond_dissociation_enthalpy_kj_per_mol": 227}
{"bond": "C-N", "radicals_formed": "[NH]N + C(#Cn1cnnn1)c1cc2[c]c3c(nc2cn1)NCC3", "bond_dissociation_enthalpy_kj_per_mol": 357}
{"bond": "C-C", "radicals_formed": "NNc1c2c(nc3cn[c]cc13)NCC2 + [C]#Cn1cnnn1", "bond_dissociation_enthalpy_kj_per_mol": 568}
{"bond": "C-N", "radicals_formed": "[C]#Cc1cc2c(NN)c3c(nc2cn1)NCC3 + C1=NN=N[N]1", "bond_dissociation_enthalpy_kj_per_mol": 500}
{"bond": "N-H", "radicals_formed": "[NH]Nc1c2c(nc3cnc(C#Cn4cnnn4)cc13)NCC2 + [H] (hydrogen atom)", "bond_dissociation_enthalpy_kj_per_mol": 335}
{"bond": "N-H", "radicals_formed": "N[N]c1c2c(nc3cnc(C#Cn4cnnn4)cc13)NCC2 + [H] (hydrogen atom)", "bond_dissociation_enthalpy_kj_per_mol": 318}
{"bond": "C-H", "radicals_formed": "NNc1c2c(nc3[c]nc(C#Cn4cnnn4)cc13)NCC2 + [H] (hydrogen atom)", "bond_dissociation_enthalpy_kj_per_mol": 454}
{"bond": "C-H", "radicals_formed": "NNc1c2c(nc3cnc(C#Cn4[c]nnn4)cc13)NCC2 + [H] (hydrogen atom)", "bond_dissociation_enthalpy_kj_per_mol": 512}
{"bond": "C-H", "radicals_formed": "NNc1c2c(nc3cnc(C#Cn4cnnn4)[c]c13)NCC2 + [H] (hydrogen atom)", "bond_dissociation_enthalpy_kj_per_mol": 463}
{"bond": "N-H", "radicals_formed": "NNc1c2c(nc3cnc(C#Cn4cnnn4)cc13)[N]CC2 + [H] (hydrogen atom)", "bond_dissociation_enthalpy_kj_per_mol": 392}
{"bond": "C-H", "radicals_formed": "NNc1c2c(nc3cnc(C#Cn4cnnn4)cc13)N[CH]C2 + [H] (hydrogen atom)", "bond_dissociation_enthalpy_kj_per_mol": 380}
{"bond": "C-H", "radicals_formed": "NNc1c2c(nc3cnc(C#Cn4cnnn4)cc13)NC[CH]2 + [H] (hydrogen atom)", "bond_dissociation_enthalpy_kj_per_mol": 349}

NNc1c[nH]c(Br)c1

{"bond": "N-N", "radicals_formed": "[NH2] (amino radical) + [NH]c1c[nH]c(Br)c1", "bond_dissociation_enthalpy_kj_per_mol": 208}
{"bond": "C-N", "radicals_formed": "[NH]N + Brc1c[c]c[nH]1", "bond_dissociation_enthalpy_kj_per_mol": 363}
{"bond": "C-Br", "radicals_formed": "NNc1c[c][nH]c1 + [Br] (bromine atom)", "bond_dissociation_enthalpy_kj_per_mol": 363}
{"bond": "N-H", "radicals_formed": "[NH]Nc1c[nH]c(Br)c1 + [H] (hydrogen atom)", "bond_dissociation_enthalpy_kj_per_mol": 336}
{"bond": "N-H", "radicals_formed": "N[N]c1c[nH]c(Br)c1 + [H] (hydrogen atom)", "bond_dissociation_enthalpy_kj_per_mol": 308}
{"bond": "C-H", "radicals_formed": "NNc1[c][nH]c(Br)c1 + [H] (hydrogen atom)", "bond_dissociation_enthalpy_kj_per_mol": 467}
{"bond": "N-H", "radicals_formed": "NNC1=C[N]C(Br)=C1 + [H] (hydrogen atom)", "bond_dissociation_enthalpy_kj_per_mol": 340}
{"bond": "C-H", "radicals_formed": "NNc1[c]c(Br)[nH]c1 + [H] (hydrogen atom)", "bond_dissociation_enthalpy_kj_per_mol": 507}

NNc1c[nH]cn1

{"bond": "N-N", "radicals_formed": "[NH2] (amino radical) + [NH]c1c[nH]cn1", "bond_dissociation_enthalpy_kj_per_mol": 211}
{"bond": "C-N", "radicals_formed": "[NH]N + [c]1c[nH]cn1", "bond_dissociation_enthalpy_kj_per_mol": 371}
{"bond": "N-H", "radicals_formed": "[NH]Nc1c[nH]cn1 + [H] (hydrogen atom)", "bond_dissociation_enthalpy_kj_per_mol": 333}
{"bond": "N-H", "radicals_formed": "N[N]c1c[nH]cn1 + [H] (hydrogen atom)", "bond_dissociation_enthalpy_kj_per_mol": 323}
{"bond": "C-H", "radicals_formed": "NNc1[c][nH]cn1 + [H] (hydrogen atom)", "bond_dissociation_enthalpy_kj_per_mol": 468}
{"bond": "C-H", "radicals_formed": "NNc1c[nH][c]n1 + [H] (hydrogen atom)", "bond_dissociation_enthalpy_kj_per_mol": 490}